Computed bond lengths and angles of CC(=O)CC(O)(O)[C@H]1CO1 (gas phase, atoms numbered as in the SMILES, hydrogens last)

bond: length (Å)
C1-C2: 1.498
C2=O3: 1.216
C2-C4: 1.518
C4-C5: 1.529
C5-O6: 1.395
C5-O7: 1.405
C5-C8: 1.514
C8-C9: 1.458
C9-O10: 1.435
O10-C8: 1.426
C1-H11: 1.090
C1-H12: 1.085
C1-H13: 1.091
C4-H14: 1.090
C4-H15: 1.088
O6-H16: 0.968
O7-H17: 0.965
C8-H18: 1.083
C9-H19: 1.081
C9-H20: 1.082

angle: value (degrees)
C1-C2-O3: 122.3
C1-C2-C4: 117.5
O3-C2-C4: 120.2
C2-C4-C5: 109.3
C4-C5-O6: 111.9
C4-C5-O7: 105.5
C4-C5-C8: 111.7
O6-C5-O7: 112.0
O6-C5-C8: 105.5
O7-C5-C8: 110.3
C5-C8-C9: 120.9
C5-C8-O10: 114.4
C9-C8-O10: 59.7
C8-C9-O10: 59.0